**Bond strengths of CN(C)c1cccc(CCC(N)=O)c1 (computed, gas phase, 298.15 K, ±2 kJ/mol)**

bond	radicals formed	bond dissociation enthalpy (kJ/mol)
C-N	[CH3] + C[N]c1cccc(CCC(N)=O)c1	292
C-N	C[N]C + NC(=O)CCc1c[c]ccc1	397
C-C	CN(C)c1c[c]ccc1 + [CH2]CC(N)=O	435
C-C	[CH2]c1cccc(N(C)C)c1 + [CH2]C(N)=O	318
C-C	[CH2]Cc1cccc(N(C)C)c1 + N[C]=O	373
C-N	CN(C)c1cccc(CC[C]=O)c1 + [NH2]	415
C-H	[CH2]N(C)c1cccc(CCC(N)=O)c1 + [H]	377
C-H	CN(C)c1[c]ccc(CCC(N)=O)c1 + [H]	466
C-H	CN(C)c1c[c]cc(CCC(N)=O)c1 + [H]	469
C-H	CN(C)c1cc[c]c(CCC(N)=O)c1 + [H]	475
C-H	CN(C)c1cccc([CH]CC(N)=O)c1 + [H]	368
C-H	CN(C)c1cccc(C[CH]C(N)=O)c1 + [H]	395
N-H	CN(C)c1cccc(CCC([NH])=O)c1 + [H]	470
C-H	CN(C)c1[c]c(CCC(N)=O)ccc1 + [H]	467